## Proton affinities (calculated, isolated molecules, 298.15 K, machine-learned potential, ±2 kJ/mol)

### O=C(CC(F)(F)F)c1cccc([N+](=O)[O-])c1

| ion formed | atom | proton affinity (kJ/mol) |
| --- | --- | --- |
| O=[N+]([O-])c1cccc(C(=[OH+])CC(F)(F)F)c1 | O | 794.7 |

### NCC(N)CC(N)=O

| ion formed | atom | proton affinity (kJ/mol) |
| --- | --- | --- |
| NC(=O)CC(N)C[NH3+] | N | 989.0 |
| NCC([NH3+])CC(N)=O | N | 988.6 |

### CC(=O)C1CC(S)OC1=O

| ion formed | atom | proton affinity (kJ/mol) |
| --- | --- | --- |
| CC(=O)C1CC(S)OC1=[OH+] | O | 848.7 |
| CC(=[OH+])C1CC(S)OC1=O | O | 840.5 |
| CC(=O)C1CC([SH2+])OC1=O | S | 758.9 |
| CC(=O)C1CC(S)[OH+]C1=O | O | 755.2 |